Relaxed molecules: calculated positions (Å); atoms in the order of the SMILES, hydrogens last

## COC[C@@H]1N[C@H]1C(=O)O

atom,x (Å),y (Å),z (Å)
C1,-0.408,-2.970,-0.751
O2,-0.148,-1.587,-0.809
C3,0.472,-1.129,0.370
C4,0.744,0.333,0.222
N5,0.837,1.082,1.466
C6,-0.314,1.314,0.586
C7,-0.308,2.579,-0.185
O8,0.681,3.232,-0.413
O9,-1.535,2.924,-0.607
H10,-0.885,-3.250,-1.685
H11,-1.074,-3.210,0.083
H12,0.518,-3.541,-0.634
H13,1.413,-1.668,0.541
H14,-0.170,-1.294,1.243
H15,1.399,0.622,-0.590
H16,1.480,1.858,1.332
H17,-1.271,0.962,0.940
H18,-1.431,3.742,-1.109

## CC(=O)N/C=C\[C@@H](C=O)C1CC1

atom,x (Å),y (Å),z (Å)
C1,3.041,-0.849,-2.686
C2,2.570,0.424,-2.035
O3,3.033,1.515,-2.298
N4,1.581,0.251,-1.092
C5,1.147,1.297,-0.291
C6,0.135,1.204,0.582
C7,-0.702,-0.041,0.762
C8,0.186,-1.101,1.370
O9,0.802,-1.915,0.717
C10,-1.910,0.207,1.626
C11,-3.095,-0.708,1.510
C12,-3.171,0.699,0.983
H13,3.893,-1.231,-2.123
H14,3.369,-0.627,-3.696
H15,2.270,-1.616,-2.701
H16,1.288,-0.688,-0.866
H17,1.698,2.214,-0.441
H18,-0.110,2.071,1.178
H19,-1.020,-0.416,-0.216
H20,0.288,-1.076,2.469
H21,-1.688,0.594,2.614
H22,-3.031,-1.510,0.789
H23,-3.647,-0.945,2.405
H24,-3.155,0.837,-0.089
H25,-3.776,1.408,1.525

## F[C@@H]1C[C@@H]1OC(F)(F)F

atom,x (Å),y (Å),z (Å)
F1,-0.749,1.661,-0.946
C2,0.380,0.914,-1.040
C3,0.249,-0.420,-1.698
C4,0.450,-0.334,-0.217
O5,-0.681,-0.683,0.542
C6,-0.654,-0.245,1.815
F7,-1.792,-0.585,2.387
F8,0.349,-0.797,2.510
F9,-0.502,1.074,1.908
H10,1.265,1.518,-1.169
H11,-0.755,-0.676,-2.002
H12,1.049,-0.797,-2.314
H13,1.391,-0.631,0.222

## C(=C/[C@@H]1C[C@H]1c1cccs1)/[C@@H]1CO1

atom,x (Å),y (Å),z (Å)
C1,1.918,0.803,-1.853
C2,1.725,0.958,-0.538
C3,0.446,0.876,0.184
C4,0.290,1.618,1.487
C5,0.409,0.125,1.506
C6,-0.766,-0.704,1.839
C7,-1.830,-0.404,2.644
C8,-2.778,-1.460,2.735
C9,-2.416,-2.548,1.996
S10,-0.931,-2.290,1.182
C11,0.873,0.509,-2.847
C12,1.202,-0.223,-4.073
O13,1.012,1.188,-4.108
H14,2.919,0.897,-2.255
H15,2.594,1.157,0.081
H16,-0.454,0.782,-0.407
H17,-0.677,2.049,1.696
H18,1.137,2.192,1.834
H19,1.365,-0.270,1.823
H20,-1.921,0.539,3.162
H21,-3.682,-1.415,3.323
H22,-2.941,-3.482,1.884
H23,-0.151,0.455,-2.499
H24,0.436,-0.804,-4.568
H25,2.223,-0.550,-4.226

## ClC[C@@H]1C[C@H]1Cc1ccccc1

atom,x (Å),y (Å),z (Å)
Cl1,1.476,-0.440,-3.824
C2,1.615,-1.562,-2.427
C3,0.891,-1.031,-1.237
C4,0.316,-2.012,-0.247
C5,-0.591,-1.220,-1.146
C6,-1.510,-0.134,-0.618
C7,-0.926,0.695,0.493
C8,-1.075,0.311,1.826
C9,-0.509,1.059,2.853
C10,0.213,2.211,2.559
C11,0.363,2.608,1.235
C12,-0.202,1.855,0.212
H13,2.679,-1.685,-2.244
H14,1.195,-2.511,-2.754
H15,1.293,-0.117,-0.821
H16,0.433,-3.067,-0.452
H17,0.368,-1.737,0.796
H18,-1.020,-1.779,-1.968
H19,-1.779,0.520,-1.448
H20,-2.433,-0.602,-0.266
H21,-1.643,-0.580,2.060
H22,-0.637,0.747,3.880
H23,0.650,2.796,3.355
H24,0.919,3.505,0.998
H25,-0.084,2.168,-0.817

## CC(C)(C)CC(O)(O)[C@@H]1CO1

atom,x (Å),y (Å),z (Å)
C1,1.693,-2.032,-0.265
C2,0.418,-1.217,-0.485
C3,0.226,-1.012,-1.988
C4,-0.765,-2.013,0.069
C5,0.602,0.107,0.282
C6,-0.310,1.295,-0.017
O7,-1.644,0.875,-0.055
O8,0.042,1.962,-1.213
C9,-0.137,2.362,1.047
C10,-0.876,2.288,2.299
O11,-1.288,3.182,1.250
H12,1.601,-3.017,-0.726
H13,2.559,-1.532,-0.699
H14,1.883,-2.176,0.800
H15,1.037,-0.423,-2.418
H16,0.219,-1.979,-2.493
H17,-0.731,-0.534,-2.202
H18,-0.827,-2.980,-0.432
H19,-0.635,-2.196,1.136
H20,-1.703,-1.484,-0.076
H21,1.619,0.472,0.117
H22,0.517,-0.118,1.349
H23,-2.168,1.684,0.009
H24,-0.104,1.352,-1.939
H25,0.800,2.902,1.005
H26,-0.483,2.781,3.178
H27,-1.543,1.452,2.463